Geometry and vibrations of c1ccc(CC[C@@H]2C[C@H]3CCCC[C@H]3CS2)cc1, C17H24S (computed, gas phase, Å, at the energy minimum)

42
C17H24S
H -2.050 2.193 1.823
C 2.423 0.219 -2.218
H 0.318 0.293 2.073
C -2.251 0.542 3.179
H 4.052 -1.790 -0.015
H -3.237 0.480 0.648
C 2.779 -1.991 -3.145
C -2.145 0.392 0.670
C -2.441 -1.695 2.053
C -1.830 -1.100 0.789
S 0.572 2.133 0.570
H -3.335 0.684 3.168
H -0.160 1.011 -2.863
H 2.332 2.264 -1.619
H 2.669 -2.686 -3.966
C -0.151 1.273 1.985
H -1.995 0.399 -1.473
H 1.799 -0.389 -4.179
H -0.049 2.639 -2.207
C -1.671 1.170 1.907
H 3.800 -3.398 -1.881
H -2.198 -2.756 2.127
H 0.140 1.853 2.862
C 3.415 -2.392 -1.974
H 3.165 0.507 -0.230
H -0.749 -1.264 0.803
C 2.288 -0.696 -3.263
C 0.327 1.618 -2.095
C -1.623 0.998 -0.634
H -2.024 2.008 -0.752
H -3.531 -1.622 1.993
C -1.957 -0.952 3.293
H -1.872 1.072 4.056
C 3.556 -1.489 -0.927
H 2.038 2.000 -3.330
C -0.106 1.072 -0.740
H -2.437 -1.353 4.187
H -2.208 -1.616 -0.097
H -0.884 -1.115 3.416
C 1.841 1.602 -2.333
C 3.064 -0.193 -1.049
H 0.327 0.077 -0.612

Harmonic vibrations (cm^-1): 22, 31, 43, 78, 118, 129, 172, 180, 214, 239, 300, 306, 331, 352, 357, 380, 403, 411, 447, 455, 494, 504, 580, 587, 628, 635, 654, 712, 763, 771, 774, 783, 826, 847, 858, 862, 874, 902, 915, 932, 954, 970, 982, 988, 1004, 1007, 1014, 1019, 1034, 1050, 1058, 1085, 1097, 1102, 1111, 1126, 1136, 1160, 1167, 1173, 1182, 1199, 1200, 1224, 1236, 1260, 1264, 1274, 1289, 1313, 1324, 1331, 1334, 1341, 1358, 1367, 1376, 1378, 1380, 1383, 1391, 1399, 1404, 1416, 1470, 1474, 1483, 1487, 1488, 1495, 1496, 1498, 1510, 1533, 1631, 1654, 2993, 3007, 3014, 3017, 3020, 3025, 3029, 3030, 3041, 3046, 3050, 3058, 3064, 3068, 3070, 3074, 3081, 3096, 3102, 3165, 3173, 3185, 3193, 3206
Zero-point energy: 985.5 kJ/mol
Entropy at 298.15 K (vibrations below 60 cm^-1 counted as 60): 532.3 J/(mol K)
Rotational constants (GHz): 0.638, 0.228, 0.204